**Binding of pairs of molecules, calculated (isolated molecules, best geometry found, against the relaxed molecules far apart, ±0.1 kcal/mol)**

| pair | energy gained on contact (kcal/mol) | closest contact |
| --- | --- | --- |
| C#CC/C=C/P with chloromethane (CCl) | 3.3 | C···H 2.90 Å |